Isomers (calculated, gas phase, 298.15 K):

**C5H8FNO2 (±0.008 eV)**

| isomer | relative enthalpy (eV) |
| --- | --- |
| CC(=O)N/C=C(\O)CF | 0.000 |
| CC(=O)N/C=C(/O)CF | 0.266 |

**C12H15N5O4S2 (±0.04 eV)**

| isomer | relative enthalpy (eV) |
| --- | --- |
| CSc1cc(O[C@@H](NC(C)=O)c2c[nH]c(S(C)(=O)=O)n2)ncn1 | 0.000 |
| CC[C@@H](Sc1cc(S(N)(=O)=O)cc(C(C)=O)c1O)n1ncnn1 | 1.138 |
| NC(=O)[C@@H](CNc1ccc(CCO)cc1)S(=O)(=O)c1nnsn1 | 1.348 |

**C13H15NOS (±0.03 eV)**

| isomer | relative enthalpy (eV) |
| --- | --- |
| COc1ccc(C[C@@H](N)c2cccs2)cc1 | 0.000 |
| C=C[C@@H](S/C=C\Cc1ccccc1)C(N)=O | 0.064 |
| C[S@@](=O)/C=C/C=C/C=C/c1ccc(N)cc1 | 1.258 |

**C14H11N3O7 (±0.015 eV)**

| isomer | relative enthalpy (eV) |
| --- | --- |
| NC(=O)c1c(C(=O)Oc2ccco2)ncc(C(=O)O)c1C/C=N/O | 0.000 |
| NC(=O)c1c(C(=O)Oc2ccco2)ncc(C(=O)O)c1C/C=N\O | 0.024 |

**C9H11NO (±0.009 eV)**

| isomer | relative enthalpy (eV) |
| --- | --- |
| NC/C=C\Oc1ccccc1 | 0.000 |
| NC/C=C/Oc1ccccc1 | 0.007 |

**C12H24N2O2 (±0.011 eV)**

| isomer | relative enthalpy (eV) |
| --- | --- |
| NC[C@@H](CO)[C@@H]1C[C@@H]2C[C@@H]2COC[C@@H]1CN | 0.000 |
| NC[C@@H](CO)[C@@H]1C[C@H]2C[C@H]2COC[C@@H]1CN | 0.034 |
| NC[C@@H](CO)[C@H]1C[C@@H]2C[C@@H]2COC[C@@H]1CN | 0.077 |
| NC[C@@H](CO)[C@@H]1C[C@H]2C[C@@H]2COC[C@@H]1CN | 0.139 |